Reaction enthalpies from bond strengths (computed, gas phase, 298.15 K, bond dissociation enthalpies in kcal/mol, from a machine-learned potential, ±0.5 kcal/mol):

OCCC1C=CCOO1 + ammonia, N -> NCC1C=CCOO1 + methanol, CO: ΔH 12.7 kcal/mol
  broken: C-C in OCCC1C=CCOO1 89.4, N-H in ammonia, N 107.2
  formed: C-N in NCC1C=CCOO1 87.9, C-H in methanol, CO 96.0